Conformers of C=C(C)/C=C(\C1CC1)C(C)(C)C (calculated, isolated molecules, atoms numbered as in the SMILES, hydrogens last, ±0.1 kcal/mol)

| conformer | shape | ΔE (kcal/mol) |
| --- | --- | --- |
| 1 | C1-C2-C4-C5 49°; C4-C5-C6-C7 109°; C4-C5-C9-C10 119° | 0.00 |
| 2 | C1-C2-C4-C5 -131°; C4-C5-C6-C7 102°; C4-C5-C9-C10 120° | 0.56 |